Molecules relaxed and distorted, calculated positions (Å). Atoms in the order of the SMILES, hydrogens last

C=CO[C@@H](/C=C\OC(F)(F)F)NC(C)=O

553.6 kJ/mol higher:
Positions:
C1 1.843 -1.904 -1.676
C2 0.702 -1.791 -2.122
O3 -0.426 -1.029 -2.070
C4 -0.407 -0.290 -0.793
C5 -1.364 0.789 -0.752
C6 -1.377 1.938 -0.586
O7 -0.058 2.487 -0.129
C8 0.126 3.693 0.270
F9 1.198 4.120 0.426
F10 -0.565 4.737 -0.447
F11 -0.574 3.841 1.455
N12 -0.605 -1.149 0.404
C13 0.482 -1.333 1.364
C14 -0.113 -2.182 2.512
O15 1.434 -0.718 1.424
H16 2.543 -2.488 -2.109
H17 2.071 -1.434 -0.654
H18 0.495 -2.090 -3.308
H19 0.633 0.129 -0.507
H20 -2.409 0.376 -1.096
H21 -2.105 2.763 -0.593
H22 -1.432 -1.670 0.496
H23 -0.964 -2.742 2.336
H24 -0.176 -1.638 3.361
H25 0.859 -2.925 2.672

Relaxed:
Positions:
C1 1.816 -1.868 -1.617
C2 0.669 -1.721 -2.275
O3 -0.416 -0.971 -1.922
C4 -0.343 -0.256 -0.701
C5 -1.441 0.756 -0.765
C6 -1.277 2.054 -0.554
O7 -0.016 2.569 -0.316
C8 0.016 3.797 0.242
F9 1.275 4.150 0.376
F10 -0.608 4.707 -0.510
F11 -0.570 3.817 1.438
N12 -0.522 -1.143 0.418
C13 0.390 -1.275 1.427
C14 -0.001 -2.227 2.527
O15 1.441 -0.661 1.443
H16 2.573 -2.490 -2.070
H17 2.036 -1.404 -0.667
H18 0.479 -2.207 -3.220
H19 0.629 0.218 -0.577
H20 -2.436 0.401 -0.998
H21 -2.080 2.775 -0.591
H22 -1.382 -1.661 0.470
H23 -0.898 -2.799 2.301
H24 -0.163 -1.652 3.436
H25 0.828 -2.906 2.705

C[Si](C)(C)[C@@H](C=O)/C=C/S

549.6 kJ/mol higher:
Positions:
C1 -1.590 -0.421 -1.417
Si2 0.044 -0.640 -0.767
C3 1.351 0.502 -1.680
C4 0.639 -2.423 -0.996
C5 0.191 -0.347 1.176
C6 1.317 -0.439 1.651
O7 2.257 0.228 1.769
C8 -0.265 1.268 1.308
C9 -1.568 1.680 1.413
S10 -2.042 3.375 1.570
H11 -1.742 -0.664 -2.516
H12 -2.152 -1.226 -0.813
H13 -2.059 0.515 -1.136
H14 1.296 0.274 -2.618
H15 0.847 1.564 -1.479
H16 2.165 0.481 -1.069
H17 1.953 -2.537 -0.499
H18 0.803 -2.634 -2.049
H19 0.063 -3.131 -0.321
H20 -0.764 -0.908 1.640
H21 1.635 -1.672 2.006
H22 0.473 2.029 1.275
H23 -2.412 1.139 1.520
H24 -0.957 3.883 1.561

Relaxed:
Positions:
C1 -1.621 -0.513 -1.354
Si2 0.122 -0.640 -0.710
C3 1.253 0.564 -1.566
C4 0.754 -2.388 -0.895
C5 0.084 -0.189 1.157
C6 1.422 -0.534 1.719
O7 2.340 0.246 1.836
C8 -0.268 1.256 1.308
C9 -1.516 1.698 1.476
S10 -2.032 3.366 1.642
H11 -1.648 -0.749 -2.420
H12 -2.286 -1.212 -0.844
H13 -2.017 0.494 -1.222
H14 1.378 0.293 -2.615
H15 0.848 1.576 -1.525
H16 2.238 0.575 -1.098
H17 1.790 -2.478 -0.565
H18 0.713 -2.697 -1.941
H19 0.154 -3.094 -0.320
H20 -0.669 -0.846 1.602
H21 1.561 -1.597 1.986
H22 0.563 1.951 1.261
H23 -2.351 1.009 1.525
H24 -0.812 3.912 1.563

COC/C=C\c1ccc(C)cc1

Relaxed:
Positions:
C1 -2.550 -1.501 2.447
O2 -1.696 -2.096 1.497
C3 -0.334 -1.879 1.835
C4 0.548 -2.541 0.827
C5 1.095 -1.938 -0.238
C6 0.896 -0.546 -0.668
C7 -0.335 0.110 -0.550
C8 -0.475 1.426 -0.970
C9 0.596 2.130 -1.523
C10 0.434 3.560 -1.957
C11 1.813 1.467 -1.662
C12 1.959 0.148 -1.250
H13 -2.378 -1.915 3.445
H14 -3.571 -1.710 2.143
H15 -2.399 -0.417 2.488
H16 -0.141 -2.299 2.829
H17 -0.130 -0.804 1.880
H18 0.777 -3.585 0.995
H19 1.777 -2.519 -0.848
H20 -1.187 -0.429 -0.161
H21 -1.440 1.910 -0.883
H22 -0.491 3.697 -2.514
H23 1.262 3.871 -2.590
H24 0.401 4.227 -1.096
H25 2.654 1.985 -2.104
H26 2.912 -0.350 -1.377

723.4 kJ/mol higher:
Positions:
C1 -2.347 -1.518 2.517
O2 -1.556 -2.116 1.439
C3 -0.151 -1.867 1.873
C4 0.722 -2.507 0.715
C5 1.058 -1.883 -0.326
C6 0.878 -0.516 -0.580
C7 -0.530 0.114 -0.496
C8 -0.662 1.367 -0.992
C9 0.554 1.945 -1.436
C10 0.327 3.611 -1.910
C11 1.907 1.563 -1.459
C12 1.981 0.255 -1.231
H13 -2.391 -1.793 3.469
H14 -3.453 -1.777 2.039
H15 -2.375 -0.296 2.558
H16 -0.089 -2.499 2.647
H17 -0.038 -0.623 1.836
H18 0.743 -3.493 1.140
H19 1.544 -2.498 -0.740
H20 -1.327 -0.318 -0.231
H21 -1.453 2.014 -0.819
H22 -0.736 3.768 -2.575
H23 1.181 3.810 -2.463
H24 0.528 4.203 -1.010
H25 2.687 2.165 -2.002
H26 2.942 -0.327 -1.403

O=S(=O)(O)Oc1ccccn1

Relaxed:
Positions:
O1 1.140 -1.434 2.245
S2 0.513 -0.233 2.652
O3 0.916 0.481 3.793
O4 -1.025 -0.411 2.700
O5 0.668 0.818 1.428
C6 0.262 0.435 0.173
C7 0.956 0.969 -0.906
C8 0.520 0.623 -2.171
C9 -0.568 -0.238 -2.309
C10 -1.182 -0.711 -1.165
N11 -0.779 -0.372 0.068
H12 -1.286 -0.639 1.768
H13 1.799 1.619 -0.734
H14 1.026 1.012 -3.043
H15 -0.931 -0.535 -3.281
H16 -2.028 -1.381 -1.217

51.0 kJ/mol higher:
Positions:
O1 1.151 -1.447 2.244
S2 0.505 -0.225 2.665
O3 0.897 0.490 3.828
O4 -1.062 -0.422 2.701
O5 0.638 0.826 1.434
C6 0.268 0.414 0.200
C7 0.950 0.963 -0.932
C8 0.550 0.591 -2.157
C9 -0.530 -0.258 -2.306
C10 -1.232 -0.747 -1.208
N11 -0.757 -0.368 0.094
H12 -1.275 -0.671 1.767
H13 1.790 1.642 -0.712
H14 1.045 1.017 -3.016
H15 -0.908 -0.498 -3.277
H16 -2.021 -1.353 -1.230

Nc1ccc(/N=C\C=C\F)cc1

37.0 kJ/mol higher:
Positions:
N1 2.820 1.144 -2.287
C2 1.883 0.475 -1.522
C3 2.320 -0.473 -0.606
C4 1.416 -1.191 0.134
C5 0.086 -0.994 -0.029
N6 -0.855 -1.808 0.706
C7 -1.808 -1.241 1.419
C8 -2.009 0.163 1.678
C9 -3.095 0.542 2.344
F10 -3.384 1.775 2.625
C11 -0.356 -0.052 -0.926
C12 0.539 0.648 -1.704
H13 3.730 1.218 -1.900
H14 2.501 2.008 -2.648
H15 3.391 -0.621 -0.425
H16 1.747 -1.945 0.858
H17 -2.493 -1.925 1.884
H18 -1.375 0.980 1.297
H19 -3.873 -0.172 2.770
H20 -1.470 0.096 -1.138
H21 0.216 1.358 -2.450

Relaxed:
Positions:
N1 2.841 1.143 -2.326
C2 1.911 0.468 -1.528
C3 2.332 -0.476 -0.589
C4 1.409 -1.203 0.147
C5 0.041 -0.983 -0.008
N6 -0.859 -1.785 0.726
C7 -1.795 -1.248 1.412
C8 -2.038 0.170 1.652
C9 -3.109 0.533 2.353
F10 -3.371 1.812 2.630
C11 -0.381 -0.051 -0.957
C12 0.542 0.661 -1.710
H13 3.752 1.229 -1.907
H14 2.517 2.032 -2.670
H15 3.390 -0.657 -0.451
H16 1.739 -1.949 0.856
H17 -2.478 -1.935 1.908
H18 -1.348 0.917 1.287
H19 -3.854 -0.141 2.751
H20 -1.440 0.099 -1.124
H21 0.197 1.369 -2.454

N[C@@H]1O[C@H]1CC(=O)O

Relaxed:
Positions:
N1 -0.926 2.537 -0.977
C2 -0.042 1.644 -0.339
O3 0.737 0.717 -1.127
C4 -0.313 0.218 -0.281
C5 0.130 -0.626 0.873
C6 0.339 -2.060 0.464
O7 -0.140 -2.586 -0.504
O8 1.116 -2.719 1.347
H9 -0.432 3.335 -1.352
H10 -1.417 2.083 -1.734
H11 0.526 2.103 0.461
H12 -1.172 -0.158 -0.827
H13 1.050 -0.236 1.306
H14 -0.628 -0.625 1.660
H15 1.173 -3.629 1.030

61.2 kJ/mol higher:
Positions:
N1 -0.926 2.537 -0.977
C2 -0.042 1.644 -0.339
O3 0.737 0.717 -1.127
C4 -0.416 0.173 -0.347
C5 0.130 -0.626 0.873
C6 0.339 -2.060 0.464
O7 -0.140 -2.586 -0.504
O8 1.116 -2.719 1.347
H9 -0.432 3.335 -1.352
H10 -1.417 2.083 -1.734
H11 0.526 2.103 0.461
H12 -1.172 -0.158 -0.827
H13 1.050 -0.236 1.306
H14 -0.628 -0.625 1.660
H15 1.173 -3.629 1.030